Calculated reaction energies (isolated molecules, 298.15 K, from a machine-learned potential, ±0.9 kcal/mol)

reaction                                                                                                         reaction enthalpy (kcal/mol)  Gibbs energy of reaction (kcal/mol)
O=C(O)C1C(=O)NC1c1ccc(F)cc1 + methanol, CO = COC(=O)C1C(=O)NC1c1ccc(F)cc1 + water, O                             -5.5                          -4.1
O=C(O)C1C(=O)NC1c1ccc(F)cc1 + chlorine, ClCl = O=C(O)C1(Cl)C(=O)NC1c1ccc(F)cc1 + hydrogen chloride, Cl           -23.4                         -22.5
O=C(O)C1C(=O)NC1c1ccc(F)cc1 + nitric acid, O[N+](=O)[O-] = O=C(O)C1C(=O)NC1c1ccc(F)cc1[N+](=O)[O-] + water, O    -26.3                         -24.1
O=C(O)C1C(=O)NC1c1ccc(F)cc1 + nitric acid, O[N+](=O)[O-] = O=C(O)C1C(=O)NC1c1ccc(F)c([N+](=O)[O-])c1 + water, O  -22.3                         -20.6